Electron affinities of radicals (calculated, gas phase, 298.15 K, from a machine-learned potential, ±2 kJ/mol)

| radical | anion | electron affinity (kJ/mol) |
| --- | --- | --- |
| C[Si](C)(C)CC([O])=Cc1ccc(F)cc1 | C[Si](C)(C)CC([O-])=Cc1ccc(F)cc1 | 215 |
| Cc1ccc(C=C([O])Cc2ccc(Cl)cc2)cc1 | Cc1ccc(C=C([O-])Cc2ccc(Cl)cc2)cc1 | 222 |
| N#CC=C([O])CB(O)O | N#CC=C([O-])CB(O)O | 318 |
| N#C[CH]C=C(O)CC(F)F | N#C[CH-]C=C(O)CC(F)F | 174 |
| N#CCC=C([O])CC(F)F | N#CCC=C([O-])CC(F)F | 269 |